Geometry and vibrations (computed, gas phase, Å, at the energy minimum):

COC(=O)c1onc2c1[C@@]1(C)O[C@@H](NN)C[C@@H]1C2, C11H15N3O4:

33
COC(=O)c1onc2c1[C@@]1(C)O[C@@H](NN)C[C@@H]1C2
C -0.0266 1.6897 -1.2705
H 2.5411 0.5472 2.3283
C -0.9274 -0.4426 -0.4572
C 2.5552 0.6620 -0.1218
H 4.0837 1.0883 2.1647
O 1.2133 0.5879 0.4698
H 3.3099 -0.5705 -1.7562
H 1.2843 -1.4762 -0.7972
H 0.8688 2.2505 -1.5330
H -0.6291 1.5480 -2.1673
H -0.0266 -0.4354 -3.3375
C 2.4632 0.0836 -1.5636
N 3.4815 0.2846 2.0506
H 3.2962 -1.0573 0.6183
N -2.1652 -1.9298 -1.6549
C 0.3283 0.3586 -0.6050
H -4.4972 0.8253 2.9982
C -2.0776 -0.6782 0.2108
O -3.6927 -0.7383 1.8950
C -4.2243 -0.2191 3.1215
O -2.0347 0.7806 2.0516
C 1.1307 -0.6265 -1.4715
C -2.5848 -0.1267 1.4810
H -5.0973 -0.8235 3.3346
H 2.8479 1.7123 -0.1091
H -0.6026 2.2768 -0.5570
O -2.8287 -1.5769 -0.4750
N 3.4953 -0.0660 0.6686
H 0.4383 -2.1031 -2.9706
H -3.4884 -0.3063 3.9159
C -1.0539 -1.2497 -1.6246
C 0.1521 -1.1504 -2.5334
H 2.4671 0.8815 -2.3035

Harmonic vibrations (cm^-1): 36, 49, 56, 80, 120, 139, 149, 160, 198, 213, 244, 246, 286, 308, 336, 347, 357, 369, 394, 434, 476, 504, 533, 573, 603, 610, 656, 702, 730, 751, 779, 796, 820, 853, 890, 915, 920, 952, 962, 986, 988, 1020, 1042, 1058, 1079, 1109, 1115, 1163, 1176, 1184, 1186, 1203, 1224, 1234, 1243, 1260, 1285, 1293, 1328, 1339, 1344, 1356, 1388, 1406, 1410, 1444, 1480, 1487, 1493, 1497, 1501, 1507, 1517, 1524, 1555, 1678, 1712, 1785, 3009, 3044, 3066, 3066, 3069, 3083, 3125, 3131, 3134, 3137, 3153, 3188, 3463, 3518, 3574
Zero-point energy: 168.6 kcal/mol
Entropy at 298.15 K (vibrations below 60 cm^-1 counted as 60): 537.5 J/(mol K)
Rotational constants (GHz): 0.654, 0.297, 0.229

COC(=O)c1onc2c1[C@@]1(C)O[C@@H](NN)C[C@H]1C2, C11H15N3O4:

33
COC(=O)c1onc2c1[C@@]1(C)O[C@@H](NN)C[C@H]1C2
C -0.9893 1.2272 2.0671
C 1.8169 -0.4958 -1.9306
O 2.8471 -0.3849 -2.5365
H -1.6108 -1.6487 -1.3264
C 2.1610 -2.7828 -1.6817
H 3.1023 -2.6489 -1.1549
O 1.2451 1.8396 -2.0530
C -2.1599 -0.8599 -0.8154
C -1.8609 1.1499 0.8014
N 0.3173 2.7790 -1.5977
C -0.2080 0.7114 -0.8235
C -0.5239 2.0855 -0.8794
C -0.1762 -0.0725 2.1049
H 2.2644 -1.3637 2.6311
C -1.7495 2.4121 -0.0838
O -0.6623 -0.8781 1.0200
H -2.9173 -1.3081 -0.1749
H -0.3062 2.0768 2.0230
H -2.6106 2.5099 -0.7460
H -0.3455 -0.6763 2.9948
H 1.6135 -3.6304 -1.2861
H 2.3556 -2.9086 -2.7430
C 0.9108 0.6163 -1.5837
N 2.0351 -0.9297 1.7474
H -1.6631 3.3296 0.4942
H 1.4942 -1.5898 1.1959
H -2.8931 0.9121 1.0528
H -2.6460 -0.2338 -1.5637
H -1.5917 1.3425 2.9642
O 1.3144 -1.6460 -1.4618
H 1.4138 0.8882 1.2946
N 1.2312 0.2137 2.0260
C -1.2081 -0.0359 0.0247

Harmonic vibrations (cm^-1): 31, 45, 59, 87, 102, 132, 146, 165, 188, 220, 230, 250, 288, 312, 324, 350, 360, 377, 383, 431, 463, 540, 553, 605, 610, 623, 670, 707, 732, 758, 795, 801, 822, 837, 889, 908, 919, 945, 968, 1000, 1002, 1015, 1066, 1070, 1071, 1089, 1119, 1168, 1173, 1185, 1186, 1191, 1204, 1227, 1233, 1248, 1297, 1301, 1330, 1332, 1339, 1358, 1366, 1394, 1410, 1446, 1479, 1487, 1489, 1497, 1502, 1503, 1507, 1524, 1547, 1672, 1675, 1811, 3042, 3061, 3062, 3066, 3088, 3091, 3120, 3124, 3129, 3136, 3152, 3181, 3450, 3526, 3567
Zero-point energy: 168.6 kcal/mol
Entropy at 298.15 K (vibrations below 60 cm^-1 counted as 60): 535.4 J/(mol K)
Rotational constants (GHz): 0.589, 0.425, 0.338

COC(=O)c1onc2c1CC[C@@H](C(C)C)C2, C12H17NO3:

33
COC(=O)c1onc2c1CC[C@@H](C(C)C)C2
H -1.7616 0.2481 3.2118
N 2.2203 0.8434 -0.9790
O 1.0210 -0.0414 -4.7234
C 0.1469 -0.0467 -1.1833
C 0.5225 -0.3778 -6.0246
C 0.7088 0.0781 -2.4135
C -0.1668 1.5356 3.7890
C 1.1576 0.4531 -0.3193
O -0.9496 -0.7244 -3.8702
H 0.2810 -1.4363 -6.0716
H 1.6021 -0.3081 1.6031
C -0.4527 0.3755 1.5561
C -0.0862 -0.9661 3.7092
C -1.1735 -0.5420 -0.6979
H -0.4899 -1.7039 0.9803
H -0.9631 1.2856 1.2162
H 0.9218 1.5945 3.7543
H -0.4593 1.5218 4.8387
H -2.0835 -0.9985 1.2028
H -0.5685 2.4437 3.3378
H -0.3307 -0.9957 4.7708
C -1.0851 -0.8032 0.8072
H -1.4720 -1.4339 -1.2462
C 0.1621 -0.2733 -3.7320
C -0.6763 0.2893 3.0734
O 1.9460 0.6051 -2.3198
H -1.9372 0.2135 -0.8978
H -0.4746 -1.8764 3.2545
H 1.0012 -0.9819 3.6263
H 1.4563 1.4410 1.5371
C 1.0262 0.5116 1.1676
H -0.3680 0.2034 -6.2476
H 1.3247 -0.1340 -6.7102

Harmonic vibrations (cm^-1): 34, 52, 67, 90, 101, 146, 159, 176, 188, 223, 237, 257, 277, 298, 330, 336, 360, 408, 430, 449, 465, 548, 572, 618, 665, 686, 765, 785, 803, 826, 870, 901, 927, 932, 963, 974, 978, 993, 1011, 1049, 1077, 1097, 1137, 1166, 1179, 1186, 1204, 1206, 1218, 1239, 1256, 1279, 1295, 1318, 1340, 1358, 1367, 1378, 1396, 1402, 1410, 1426, 1461, 1481, 1484, 1493, 1494, 1498, 1499, 1506, 1507, 1516, 1518, 1527, 1680, 1773, 2989, 3014, 3028, 3031, 3036, 3039, 3048, 3068, 3081, 3102, 3104, 3107, 3110, 3111, 3118, 3151, 3187
Zero-point energy: 175.3 kcal/mol
Entropy at 298.15 K (vibrations below 60 cm^-1 counted as 60): 524.4 J/(mol K)
Rotational constants (GHz): 1.516, 0.243, 0.220

COC(=O)c1sc(C(N)(F)F)nc1S(=O)(=O)c1cncnn1, C9H7F2N5O4S2:

29
COC(=O)c1sc(C(N)(F)F)nc1S(=O)(=O)c1cncnn1
H -3.5947 3.1895 -3.2848
O 0.6946 1.7150 2.1515
S -2.3716 -0.6305 -0.7122
N 3.3632 -0.6751 -1.0968
C 3.2016 0.3309 1.4106
C -3.0699 1.4293 -2.5014
O -1.3222 -2.3671 1.3240
C 4.2483 -0.9108 -0.1341
N 4.2283 -0.4479 1.1247
N -1.1463 1.6074 -0.9866
S 0.9050 1.7131 0.7393
C -2.1627 0.9145 -1.4137
C -0.8750 -3.4190 2.1950
F -4.2825 0.8254 -2.3928
H 0.0247 -3.8756 1.7923
O 0.6221 -1.3015 1.7124
C -0.4535 -1.3652 1.1745
C -0.4692 0.8963 -0.0479
H -1.6904 -4.1308 2.2255
H -2.3232 3.2513 -2.1997
N -3.2017 2.8117 -2.4355
F -2.5842 0.9768 -3.7060
N 2.3375 0.1278 -0.8070
C -0.9759 -0.3486 0.2409
O 1.1359 2.9229 0.0261
H 5.0686 -1.5579 -0.4086
H -0.6691 -3.0200 3.1836
H 3.0955 0.7209 2.4131
C 2.2668 0.6169 0.4139

Harmonic vibrations (cm^-1): 17, 29, 36, 41, 65, 78, 91, 106, 125, 136, 156, 163, 193, 210, 229, 261, 267, 283, 292, 312, 336, 367, 370, 381, 390, 448, 473, 512, 527, 564, 574, 617, 634, 652, 681, 696, 734, 768, 774, 776, 792, 816, 905, 939, 977, 1008, 1008, 1025, 1062, 1073, 1128, 1131, 1160, 1169, 1186, 1211, 1227, 1238, 1295, 1308, 1326, 1387, 1392, 1407, 1436, 1476, 1497, 1507, 1519, 1545, 1552, 1595, 1649, 1783, 3073, 3159, 3193, 3208, 3214, 3536, 3638
Zero-point energy: 114.5 kcal/mol
Entropy at 298.15 K (vibrations below 60 cm^-1 counted as 60): 626.5 J/(mol K)
Rotational constants (GHz): 0.377, 0.177, 0.148

COC(=O)c1sc(Cl)cc1NC(C)=O, C8H8ClNO3S:

22
COC(=O)c1sc(Cl)cc1NC(C)=O
C -0.4086 1.7201 1.6875
O -0.0822 -1.5976 -1.0736
C -1.4721 1.3114 2.4396
H 2.3417 2.1490 -2.4284
H -2.0087 -3.2268 -1.8058
C -0.8990 -1.4729 -0.1785
H 0.9617 0.0517 -0.8774
C -0.1085 0.7598 0.6814
C -0.9591 -0.3335 0.7168
C -1.8290 -3.5287 -0.7776
O -1.8434 -2.3836 0.0839
H -2.6272 -4.1675 -0.4192
H 0.1314 2.6382 1.8324
Cl -2.1527 2.1680 3.7502
H -0.8703 -4.0356 -0.7139
S -2.1294 -0.1979 1.9753
C 1.8048 1.8789 -0.3910
H 2.9730 0.6481 -1.7422
C 2.7698 1.6965 -1.5345
N 0.9083 0.8454 -0.2518
O 1.8080 2.8613 0.3216
H 3.6917 2.2157 -1.2949

Harmonic vibrations (cm^-1): 34, 50, 70, 87, 101, 108, 126, 145, 169, 226, 253, 269, 314, 323, 337, 367, 470, 500, 528, 558, 592, 669, 698, 744, 760, 785, 813, 876, 934, 991, 1017, 1033, 1059, 1102, 1135, 1186, 1211, 1227, 1267, 1322, 1405, 1444, 1459, 1478, 1489, 1497, 1497, 1508, 1523, 1626, 1725, 1767, 3056, 3068, 3132, 3152, 3169, 3185, 3279, 3523
Zero-point energy: 97.8 kcal/mol
Entropy at 298.15 K (vibrations below 60 cm^-1 counted as 60): 513.2 J/(mol K)
Rotational constants (GHz): 0.519, 0.482, 0.251

COC(=O)c1sc(OC)nc1OC[C@@H]1C[C@H]1C, C11H15NO4S:

32
COC(=O)c1sc(OC)nc1OC[C@@H]1C[C@H]1C
C 0.9147 1.6725 4.2195
C 2.0552 0.7889 2.3990
O 0.9143 1.3472 2.8260
C 2.0399 0.4691 0.9813
C -2.8004 -2.0887 0.4238
O 3.2974 -0.7726 -2.2667
H -0.0500 2.1289 4.4085
C 2.6525 -0.2784 -1.2175
H -3.8093 -2.3547 0.7388
N 1.4364 0.1870 -1.2515
H -3.6229 0.6130 -1.6421
H -0.5698 1.4337 -1.7872
C 1.0870 0.6188 0.0008
H 1.7205 2.3655 4.4468
H 1.0403 0.7744 4.8189
H 1.6593 -1.3627 -3.3977
S 3.4669 -0.2440 0.2938
H -2.1255 -2.2600 1.2620
H -1.0054 -1.0181 -1.3684
H -2.5133 -2.7651 -0.3820
C -1.6690 -0.2427 -1.0096
H -3.3879 -1.1314 -2.1080
C -2.7342 -0.6602 -0.0403
H 3.2275 -1.1761 -4.2346
H 2.2801 0.2610 -3.7521
O 3.0075 0.5700 3.1166
H -2.9875 0.0827 0.7055
C 2.5576 -0.7575 -3.4930
C -1.0546 1.1120 -0.8673
O -0.1073 1.1658 0.2151
H -1.8120 1.8405 -0.5843
C -3.1084 -0.3184 -1.4541

Harmonic vibrations (cm^-1): 18, 30, 49, 62, 76, 103, 114, 132, 154, 168, 171, 184, 218, 232, 249, 280, 286, 312, 326, 362, 389, 431, 449, 476, 544, 602, 617, 678, 717, 780, 800, 803, 815, 857, 882, 888, 950, 979, 1001, 1021, 1033, 1052, 1094, 1113, 1130, 1135, 1144, 1183, 1185, 1202, 1207, 1221, 1225, 1237, 1294, 1304, 1330, 1352, 1387, 1418, 1433, 1456, 1462, 1483, 1495, 1496, 1498, 1499, 1505, 1508, 1509, 1519, 1559, 1601, 1743, 3033, 3061, 3064, 3071, 3105, 3110, 3126, 3138, 3143, 3145, 3154, 3171, 3177, 3183, 3227
Zero-point energy: 160.3 kcal/mol
Entropy at 298.15 K (vibrations below 60 cm^-1 counted as 60): 576.0 J/(mol K)
Rotational constants (GHz): 0.425, 0.347, 0.214